Conformers of c1cc2c(O[C@H]3CCc4nncnc4C3)ccnc2nn1, calculated (isolated molecules, atoms numbered as in the SMILES, hydrogens last, ±0.4 kJ/mol):

| conformer | shape | energy above the lowest (kJ/mol) |
| --- | --- | --- |
| 1 | C3-C4-O5-C6 -176°; C4-O5-C6-C7 75° | 0.0 |
| 2 | C3-C4-O5-C6 179°; C4-O5-C6-C7 162° | 0.4 |
| 3 | C3-C4-O5-C6 179°; C4-O5-C6-C7 80° | 3.0 |
| 4 | C3-C4-O5-C6 179°; C4-O5-C6-C7 161° | 3.9 |